**Calculated geometry (gas phase, Å, at the energy minimum)**

O=Cc1cccc(NCC(F)(F)F)c1, C9H8F3NO:

22
O=Cc1cccc(NCC(F)(F)F)c1 C9H8F3NO
C -0.748 -0.022 -1.889
H 0.008 -1.082 3.286
H -2.078 0.387 -3.573
H 2.512 -0.209 -2.761
O -3.120 0.188 -1.863
F 0.994 1.326 3.335
N 0.795 -0.764 1.398
C 1.743 -0.448 -0.785
C 0.614 -0.466 0.050
C -0.636 -0.244 -0.517
H 0.263 0.174 -3.773
H -1.186 -0.734 2.048
H 2.721 -0.619 -0.351
C 0.372 -0.005 -2.711
C -0.190 -0.481 2.400
C -0.205 0.965 2.854
F -0.505 1.809 1.867
C 1.625 -0.219 -2.145
F -1.099 1.142 3.831
H -1.545 -0.225 0.067
C -2.082 0.202 -2.485
H 1.745 -0.674 1.716

Rotational constants (GHz): 1.119, 0.416, 0.336

O=Cc1cccc(NCc2ccccc2)c1, C14H13NO:

29
O=Cc1cccc(NCc2ccccc2)c1 C14H13NO
C -2.275 -0.579 1.274
C -4.214 0.396 2.479
H -4.823 1.309 2.596
C -2.911 1.715 0.837
H 3.943 0.734 -2.956
H 0.714 -2.700 -1.152
H -0.107 -1.351 -1.923
H -2.456 -1.498 1.818
C 2.312 -0.562 0.294
C -3.106 0.509 1.508
N -0.390 -1.572 0.156
C -1.228 -0.483 0.356
H 1.839 -0.549 -3.055
C 2.308 -0.356 -2.098
C 3.493 0.369 -2.044
C 1.712 -0.831 -0.932
H 3.951 0.374 1.310
C 0.444 -1.652 -1.024
H -0.793 -2.446 0.444
H -0.218 0.839 -1.018
H -1.694 2.743 -0.601
C 4.090 0.633 -0.816
H -3.565 2.555 1.031
H 5.007 1.203 -0.769
C -1.868 1.816 -0.072
O -4.468 -0.600 3.118
C -1.032 0.732 -0.316
C 3.495 0.167 0.352
H 1.838 -0.914 1.200

Rotational constants (GHz): 1.377, 0.241, 0.232

O=[N+]([O-])CNc1cccc(C2CC2)c1, C10H12N2O2:

26
O=[N+]([O-])CNc1cccc(C2CC2)c1 C10H12N2O2
H 1.363 1.702 -1.411
H -0.241 -0.340 -3.078
O -0.576 3.312 1.563
C 0.342 -2.649 0.508
H 2.678 -0.303 -2.090
C -1.809 1.380 2.091
C -0.376 -1.958 1.470
H 0.784 1.922 -3.124
H -0.600 -2.418 2.424
C -0.520 -0.068 -0.015
O 0.396 1.825 2.813
C 0.629 -2.062 -0.720
C -0.815 -0.658 1.212
C 1.109 1.241 -2.354
C 0.484 -0.124 -2.303
H -2.410 1.736 2.922
C 0.197 -0.767 -0.988
H -1.348 -0.301 3.135
H -0.821 0.947 -0.237
H 1.197 -2.600 -1.466
H -2.271 1.658 1.151
H 0.684 -3.653 0.720
N -1.562 0.006 2.201
N -0.537 2.246 2.155
C 1.905 0.031 -2.765
H 2.118 -0.107 -3.814

Rotational constants (GHz): 0.948, 0.518, 0.373

O=[N+]([O-])c1cccc(NCBr)c1, C7H7BrN2O2:

19
O=[N+]([O-])c1cccc(NCBr)c1 C7H7BrN2O2
H -1.729 -0.972 -2.242
N 0.892 -2.957 0.967
C -0.009 0.584 0.229
N 0.245 1.837 0.786
C 0.558 -0.538 0.835
H -1.250 1.270 -1.395
H -1.169 3.014 -0.156
H 1.196 -0.450 1.702
C -0.538 -1.986 -0.784
C -0.132 3.026 0.156
O 1.608 -2.756 1.938
O 0.645 -4.057 0.498
H -0.721 -2.982 -1.151
C 0.284 -1.787 0.315
H 1.098 1.888 1.318
H 0.076 3.879 0.788
C -1.092 -0.861 -1.377
Br 0.868 3.433 -1.538
C -0.830 0.414 -0.888

Rotational constants (GHz): 1.822, 0.268, 0.252

O=[N+]([O-])c1cccc(NCS)c1, C7H8N2O2S:

20
O=[N+]([O-])c1cccc(NCS)c1 C7H8N2O2S
C -1.971 1.275 0.337
S 2.273 -2.314 1.017
N 2.054 0.167 -0.222
O -2.381 -1.888 -1.213
C -0.929 2.087 0.775
N -2.703 -0.808 -0.737
C 2.446 -1.198 -0.425
H 0.935 -2.311 1.047
C 0.716 0.492 -0.021
H -0.143 -1.281 -0.945
H 2.670 0.665 0.400
O -3.854 -0.416 -0.619
H 3.505 -1.224 -0.666
C -0.319 -0.335 -0.459
H 1.188 2.351 0.946
H 1.907 -1.620 -1.268
C -1.628 0.082 -0.270
H -1.151 3.026 1.259
C 0.391 1.705 0.602
H -3.006 1.545 0.461

Rotational constants (GHz): 1.253, 0.521, 0.401

OCCNc1cccc(C2CC2)c1, C11H15NO:

28
OCCNc1cccc(C2CC2)c1 C11H15NO
H 2.171 -1.391 3.235
C 1.425 -2.136 2.999
C 0.796 0.741 2.094
H 0.008 -2.521 1.354
C -0.570 0.025 -2.776
H -1.258 -0.699 -2.340
C -0.024 -0.250 0.059
C 0.394 2.118 0.152
H 0.390 3.091 -0.324
H -0.569 -2.757 3.753
C 0.803 1.983 1.468
C -0.027 0.996 -0.569
H -1.223 -0.340 -4.787
C 0.379 -0.387 1.389
H -0.003 1.947 -2.330
H -0.334 -1.133 -0.481
C -1.148 0.495 -4.094
O -2.449 1.020 -3.929
C 0.023 -1.901 3.469
H 0.395 -0.471 -2.936
H 1.129 2.857 2.015
H -0.482 1.243 -4.542
N -0.472 1.170 -1.887
H 1.119 0.659 3.122
H -2.436 1.525 -3.111
H -0.182 -0.997 4.024
C 0.360 -1.736 2.008
H 1.786 -3.152 2.964

Rotational constants (GHz): 1.673, 0.359, 0.313